# Geometry and vibrations of CO[C@@H]1C[C@@H](O)C(=O)O1, C5H8O4 (calculated, isolated molecules, Å, at the energy minimum)

Harmonic vibrations (cm^-1): 85, 94, 128, 197, 239, 284, 352, 373, 432, 484, 577, 617, 726, 788, 827, 905, 957, 1020, 1049, 1088, 1144, 1156, 1187, 1190, 1204, 1261, 1286, 1310, 1377, 1396, 1409, 1430, 1484, 1493, 1502, 1521, 1855, 3025, 3028, 3072, 3092, 3106, 3164, 3165, 3786
Zero-point energy: 358 kJ/mol
Entropy at 298.15 K (vibrations below 60 cm^-1 counted as 60): 382.7 J/(mol K)
Rotational constants (GHz): 3.136, 1.233, 0.990

17
C5H8O4
H -1.867 0.447 -0.166
C 1.223 0.407 1.006
O 1.823 0.873 2.184
C -0.794 0.255 -0.192
H -0.685 -0.774 -3.263
H -1.075 -1.778 -1.848
H 2.179 0.104 2.641
H -2.151 -0.438 -2.314
C 0.070 1.270 0.537
C 0.546 -0.937 1.223
O 0.939 -1.822 1.925
O -0.614 -0.986 0.529
C -1.113 -0.774 -2.266
O -0.337 0.130 -1.490
H -0.456 1.659 1.408
H 1.957 0.278 0.205
H 0.355 2.085 -0.119